Computed interaction energies (gas phase, molecules kept rigid in the shapes that they have in contact, zero with the same shapes far apart, ±0.1 kcal/mol):

**C=C[C@@H](N)O and COC, H···O**

distance (Å): energy (kcal/mol)
1.71: -1.9
1.91: -4.5
2.11: -5.1
2.31: -4.8
2.51: -4.2
2.81: -3.2
3.11: -2.4
3.61: -1.5
4.11: -0.9
5.11: -0.4
6.11: -0.2
8.11: -0.1

**CS[N@@]1C[C@@H]1S and c1ccsc1, S···C**

3.13: -2.5
3.33: -4.5
3.53: -4.9
3.73: -4.7
3.93: -4.1
4.23: -3.2
4.53: -2.4
5.03: -1.5
5.53: -0.9
6.53: -0.4
7.53: -0.2
9.53: 0.0